# Geometry, computed (isolated molecules, Å, at the energy minimum)

## CC(=O)OCNC(=O)[C@H](N)Oc1ccccc1, C11H14N2O4

Rotational constants (GHz): 0.552, 0.474, 0.322

31
CC(=O)OCNC(=O)[C@H](N)Oc1ccccc1 C11H14N2O4
C -2.340 -0.202 2.208
C -1.737 -1.240 1.316
O -0.854 -2.000 1.627
O -2.272 -1.206 0.078
C -1.647 -2.111 -0.851
N -0.306 -1.727 -1.132
C -0.010 -0.854 -2.124
O -0.776 -0.509 -3.004
C 1.429 -0.329 -2.079
N 2.284 -1.283 -2.734
O 1.909 -0.231 -0.750
C 1.363 0.745 0.042
C 0.352 1.615 -0.359
C -0.120 2.569 0.544
C 0.393 2.651 1.830
C 1.393 1.763 2.223
C 1.878 0.815 1.337
H -2.218 -0.503 3.243
H -3.387 -0.040 1.967
H -1.799 0.730 2.044
H -1.665 -3.112 -0.431
H -2.236 -2.038 -1.756
H 0.388 -1.882 -0.419
H 1.423 0.666 -2.534
H 3.190 -0.874 -2.915
H 1.879 -1.551 -3.621
H -0.082 1.568 -1.346
H -0.901 3.246 0.227
H 0.020 3.394 2.520
H 1.798 1.810 3.224
H 2.650 0.117 1.625

## CC(=O)OCNC(=O)[C@H](N)S, C5H10N2O3S

Rotational constants (GHz): 1.707, 0.462, 0.442

21
CC(=O)OCNC(=O)[C@H](N)S C5H10N2O3S
C 1.336 -1.650 2.839
C 0.731 -1.716 1.471
O 1.282 -2.119 0.476
O -0.532 -1.249 1.474
C -1.177 -1.280 0.189
N -0.616 -0.344 -0.722
C -1.116 0.909 -0.850
O -2.110 1.309 -0.273
C -0.357 1.782 -1.855
N 0.952 1.250 -2.162
S -0.276 3.503 -1.242
H 2.334 -2.072 2.815
H 0.710 -2.192 3.544
H 1.375 -0.612 3.163
H -1.092 -2.283 -0.217
H -2.205 -1.007 0.389
H 0.239 -0.560 -1.209
H -0.949 1.765 -2.770
H 1.617 1.508 -1.443
H 1.293 1.617 -3.038
H -1.438 3.445 -0.578

## CC(=O)OCNC(=O)[C@H](N)S(C)(=O)=O, C6H12N2O5S

Rotational constants (GHz): 1.150, 0.343, 0.308

26
CC(=O)OCNC(=O)[C@H](N)S(C)(=O)=O C6H12N2O5S
C -3.727 -0.796 0.594
C -2.610 -0.941 1.581
O -2.728 -1.152 2.759
O -1.408 -0.810 0.978
C -0.284 -0.918 1.874
N 0.900 -0.729 1.109
C 1.262 0.529 0.737
O 0.751 1.541 1.168
C 2.364 0.596 -0.316
N 2.884 1.917 -0.408
S 1.708 -0.064 -1.886
C 0.121 0.686 -2.079
O 2.567 0.418 -2.929
O 1.530 -1.480 -1.695
H -3.637 -1.563 -0.174
H -3.662 0.174 0.106
H -4.676 -0.894 1.108
H -0.285 -1.902 2.331
H -0.359 -0.148 2.634
H 1.205 -1.483 0.510
H 3.144 -0.141 -0.100
H 3.310 2.092 -1.307
H 2.167 2.597 -0.194
H 0.235 1.765 -2.031
H -0.224 0.385 -3.066
H -0.547 0.319 -1.304

## CC(=O)OCNC(=O)[C@H](N)[N+](=O)[O-], C5H9N3O5

Rotational constants (GHz): 1.326, 0.532, 0.440

22
CC(=O)OCNC(=O)[C@H](N)[N+](=O)[O-] C5H9N3O5
C -2.585 -1.638 -1.638
C -1.286 -1.864 -0.934
O -0.266 -2.260 -1.441
O -1.370 -1.539 0.375
C -0.133 -1.677 1.086
N 0.831 -0.713 0.654
C 0.827 0.538 1.178
O 0.237 0.871 2.182
C 1.649 1.570 0.394
N 2.101 2.569 1.257
N 0.677 2.071 -0.724
O 0.351 1.234 -1.554
O 0.330 3.232 -0.703
H -2.762 -0.565 -1.698
H -3.402 -2.082 -1.077
H -2.530 -2.054 -2.637
H 0.261 -2.675 0.927
H -0.375 -1.495 2.125
H 1.181 -0.832 -0.283
H 2.443 1.107 -0.187
H 1.384 2.814 1.926
H 2.437 3.388 0.775

## CC(=O)OCNC(=O)[C@H](N)c1ccccc1, C11H14N2O3

Rotational constants (GHz): 0.668, 0.470, 0.354

30
CC(=O)OCNC(=O)[C@H](N)c1ccccc1 C11H14N2O3
C 2.850 0.413 -1.687
C 1.812 -0.651 -1.863
O 0.947 -0.655 -2.706
O 1.936 -1.610 -0.929
C 0.903 -2.616 -0.959
N -0.371 -2.081 -0.632
C -0.695 -1.817 0.666
O -0.112 -2.285 1.623
C -1.829 -0.805 0.837
N -2.710 -0.803 -0.327
C -1.167 0.547 1.004
C -0.802 1.310 -0.106
C -0.142 2.522 0.065
C 0.165 2.979 1.343
C -0.192 2.217 2.451
C -0.853 1.007 2.281
H 3.830 -0.036 -1.545
H 2.848 1.070 -2.549
H 2.609 0.982 -0.790
H 1.201 -3.331 -0.202
H 0.875 -3.059 -1.950
H -0.863 -1.550 -1.334
H -2.322 -1.066 1.775
H -3.332 -0.007 -0.286
H -3.282 -1.637 -0.339
H -1.033 0.957 -1.102
H 0.131 3.110 -0.801
H 0.676 3.922 1.474
H 0.043 2.566 3.447
H -1.120 0.408 3.141

## CC(C)(C)[C@H](N)C(=O)NCCC#N, C9H17N3O

Rotational constants (GHz): 1.536, 0.447, 0.403

30
CC(C)(C)[C@H](N)C(=O)NCCC#N C9H17N3O
C 2.707 1.553 -0.171
C 1.200 1.393 0.045
C 0.462 1.830 -1.218
C 0.788 2.286 1.215
C 0.900 -0.087 0.397
N 1.398 -0.993 -0.641
C -0.593 -0.330 0.589
O -1.172 -0.070 1.634
N -1.234 -0.853 -0.483
C -2.612 -1.262 -0.387
C -2.780 -2.505 0.496
C -1.933 -3.597 0.018
N -1.227 -4.416 -0.391
H 3.046 1.075 -1.090
H 2.953 2.612 -0.253
H 3.272 1.143 0.668
H -0.617 1.830 -1.066
H 0.692 1.173 -2.056
H 0.763 2.844 -1.486
H 1.328 2.015 2.123
H -0.276 2.208 1.426
H 1.023 3.324 0.977
H 1.346 -0.275 1.380
H 2.376 -0.817 -0.821
H 1.333 -1.953 -0.324
H -0.658 -1.132 -1.261
H -3.195 -0.455 0.052
H -2.981 -1.458 -1.391
H -3.819 -2.831 0.504
H -2.489 -2.257 1.515